Bonds broken and formed, computed (isolated molecules, 298.15 K, bond dissociation enthalpies in kcal/mol, ±0.6 kcal/mol)

COC(=O)c1cccnc1OC + water, O -> COC(=O)c1cccnc1OO + methane, C: ΔH 55.6 kcal/mol
  broken: O-C in COC(=O)c1cccnc1OC 74.7, O-H in water, O 118.6
  formed: O-O in COC(=O)c1cccnc1OO 33.0, C-H in methane, C 104.7